Geometry, computed (gas phase, Å, at the energy minimum)

C/C(=C/[SiH3])C1CC1, C6H12Si

Rotational constants (GHz): 2.848, 1.663, 1.124

19
C/C(=C/[SiH3])C1CC1
H -0.1488 1.7353 2.5201
C 0.4069 0.3005 0.9069
H 2.1793 0.4272 -1.7109
H -0.0206 1.9063 -0.5666
C -0.1445 -0.9877 -1.1604
H -0.6886 -1.8316 -1.5783
H -1.4926 1.3573 1.3483
H 1.2575 -0.0183 1.4984
C -0.4299 1.3810 1.5407
H -0.4402 -2.1879 1.7883
C -1.0751 -1.7306 1.0266
H -1.8548 -1.1817 1.5564
C 0.4652 1.7026 0.3761
H 0.2315 1.1423 -2.9054
H 1.2680 -0.9314 -3.4627
C -0.2663 -0.8035 0.1648
H 1.3609 2.2761 0.5578
H -1.5354 -2.5218 0.4392
Si 0.9272 -0.0341 -2.3393

O=C(O)C#CCC(F)F, C5H4F2O2

Rotational constants (GHz): 4.778, 0.570, 0.542

13
O=C(O)C#CCC(F)F
H 1.9188 -1.9836 3.0856
C -1.8560 0.9008 -0.8708
H -2.3568 0.0490 -0.4145
C 0.3813 0.0047 -0.3802
C 1.0685 -0.4874 0.4786
F -1.7786 1.8904 0.0492
C -0.4769 0.5817 -1.4055
O 3.1478 -0.9977 1.4353
F -2.6235 1.3560 -1.8922
C 1.9482 -1.0507 1.4779
H -0.0460 1.5027 -1.7978
O 1.2589 -1.6455 2.4662
H -0.5858 -0.1203 -2.2318